# Reaction energies (calculated, isolated molecules, 298.15 K, machine-learned potential, ±0.7 kcal/mol)

| reaction | type | heat of reaction (kcal/mol) | ΔG (kcal/mol) | log10 K |
| --- | --- | --- | --- | --- |
| CCCC(C)(C)C1CC(C)NCO1 + C → CC1CC(C)OCN1 + CCCC(C)C | exchange of groups with methane | 3.2 | 0.0 | 0.0 |
| CCCC(C)(C)C1CC(C)NCO1 + C → CC1CC(C(C)C)OCN1 + CCCC | exchange of groups with methane | 3.4 | 0.7 | -0.5 |
| C=CC1CCN(O)CC1 + [H][H] → CCC1CCN(O)CC1 | hydrogenation of the C=C bond | -29.9 | -21.1 | 15.5 |
| C=CC1CCN(O)CC1 + Br → CC(Br)C1CCN(O)CC1 | addition of hydrogen bromide to the C=C bond | -17.9 | -6.7 | 4.9 |